# Calculated geometry and vibrations (gas phase, Å, at the energy minimum)

## O=CN([C@H]1CNC[C@H]2CSC[C@H]2[C@@H]([N+](=O)[O-])C1)[C@]12NCO[C@@H]1CS2, C14H22N4O4S2

46
C14H22N4O4S2
N -0.1922 2.3780 1.6352
C -0.4553 -1.3585 -0.9722
O -0.4783 2.8805 2.7050
H 0.4582 -0.7907 1.4510
H -2.4896 -1.4347 -1.0424
H -1.3456 1.2173 0.3940
O 0.5120 1.3583 -3.1874
C 1.1328 2.4310 -2.4441
C 2.3825 0.5100 -2.1355
C 2.6145 -1.3179 -0.4787
S 3.6701 -0.4992 -3.1467
H 3.6513 -1.3365 -0.8182
H 2.1121 -0.8438 -5.0877
H 1.3848 0.6406 1.1339
H -3.4327 -0.1699 1.3899
H -3.7780 -0.6479 3.7173
C -0.8556 -0.0063 3.6309
C -3.0825 -1.2988 3.1877
N -1.7782 -1.1259 -0.4005
N 2.3089 1.8649 -1.7079
H -0.9186 0.7431 4.4150
H 0.0832 0.6733 -1.1542
H -3.5659 -2.2588 3.0143
C -2.0242 -1.6876 0.9307
C 2.0332 -0.7398 -4.0116
C -1.6288 0.4671 2.3796
C 0.4687 -0.1906 -0.6265
O 0.5176 2.9108 0.7867
H -2.7518 -2.5022 0.8686
H 1.4766 3.1830 -3.1546
H 1.4917 -1.5614 -3.5521
H -1.1109 -2.1301 1.3279
H 2.3351 1.3143 -4.0580
H -0.0073 -2.2934 -0.6252
C 1.7009 0.6393 -3.4744
H -2.2684 1.2912 2.6966
H -0.5482 -1.4036 -2.0580
H 0.1971 -0.1930 3.4292
S -1.6001 -1.5686 4.1915
C 0.4596 0.1275 0.8741
H 0.4083 2.8500 -1.7517
C -0.7364 1.0065 1.2714
H 2.2065 1.9738 -0.7090
C -2.5905 -0.6461 1.9004
N 1.8241 -0.4279 -1.1571
O 2.2094 -2.0274 0.4230

Harmonic vibrations (cm^-1): 21, 36, 47, 56, 69, 96, 102, 115, 141, 153, 171, 202, 214, 227, 243, 250, 270, 292, 302, 312, 332, 345, 354, 369, 389, 408, 428, 465, 490, 502, 518, 536, 577, 598, 628, 646, 662, 673, 674, 688, 731, 744, 775, 811, 835, 848, 861, 876, 890, 904, 914, 931, 932, 942, 970, 980, 989, 996, 1022, 1026, 1037, 1041, 1057, 1076, 1087, 1101, 1123, 1146, 1159, 1161, 1170, 1181, 1190, 1217, 1218, 1224, 1240, 1243, 1255, 1263, 1271, 1283, 1298, 1305, 1324, 1332, 1346, 1350, 1362, 1378, 1383, 1387, 1392, 1398, 1408, 1412, 1421, 1431, 1463, 1478, 1485, 1487, 1491, 1499, 1502, 1511, 1521, 1538, 1596, 1725, 3016, 3017, 3027, 3029, 3053, 3055, 3071, 3077, 3080, 3084, 3087, 3094, 3100, 3103, 3115, 3130, 3144, 3154, 3170, 3183, 3568, 3590
Zero-point energy: 238.0 kcal/mol
Entropy at 298.15 K (vibrations below 60 cm^-1 counted as 60): 638.2 J/(mol K)
Rotational constants (GHz): 0.398, 0.136, 0.122

## O=CN([C@H]1CNC[C@H]2CSC[C@@H]2[C@H]([N+](=O)[O-])C1)[C@@]12NCO[C@H]1CS2, C14H22N4O4S2

46
C14H22N4O4S2
H -1.4753 0.3434 -1.6336
S -1.4058 -4.5878 2.0070
O 1.6506 3.4709 -2.5658
H 2.6975 2.2160 -3.8342
H -2.1720 -1.8931 -1.3845
H -1.1602 1.8907 1.5731
C -0.7894 -1.2192 2.7485
C 1.6153 1.7784 -1.0228
C -1.7230 -3.8502 0.3905
O 0.6936 -2.7072 -1.0426
H 0.0829 -0.9764 3.3722
H -0.2007 3.6576 -1.3723
H -1.9929 0.4053 2.9674
S 2.6745 1.8439 0.5527
O -1.8162 2.8027 -0.4868
H 3.1866 4.2942 0.2883
H 1.4278 3.9724 0.4996
H -1.0462 -4.2835 -0.3442
H -2.3823 -1.9402 1.0484
H 0.5443 -1.7335 1.1467
H 3.3124 2.8234 -1.6026
N -0.1255 -1.9392 -1.5154
H -2.3717 0.2035 -0.1335
H 0.9108 2.1264 -3.9393
C -1.4342 -0.0501 -0.6210
C 2.2793 3.0794 -1.3527
N 0.2286 1.8107 -0.5579
N -1.4557 -0.0345 2.2368
H -1.5072 -1.7600 3.3696
C -1.3681 -1.5766 -0.7174
C -0.3405 -2.1499 1.6219
H 0.3350 1.1220 2.1337
H -2.7506 -4.0581 0.0975
O -0.0190 -1.4138 -2.6185
N 1.8019 1.1006 -2.2599
H 0.5922 -0.0702 0.1229
H 0.8690 -3.9564 1.5975
C -0.6062 0.9555 1.5966
C 2.3619 3.6263 0.0681
C 1.7640 2.2164 -3.2717
C -0.6445 2.8237 -0.8243
C -0.2639 0.6065 0.1318
C 0.0514 -3.5269 2.1736
C -1.4800 -2.3501 0.5896
H 0.3445 -3.4847 3.2217
H 1.1073 0.3918 -2.4550

Harmonic vibrations (cm^-1): 26, 33, 42, 84, 94, 99, 109, 120, 130, 143, 170, 179, 211, 218, 234, 249, 273, 283, 298, 313, 327, 344, 352, 392, 405, 423, 450, 467, 486, 503, 522, 539, 573, 577, 603, 622, 656, 661, 682, 729, 756, 769, 784, 812, 822, 843, 857, 863, 874, 894, 906, 931, 940, 962, 976, 989, 994, 1008, 1024, 1040, 1042, 1049, 1064, 1074, 1084, 1101, 1115, 1138, 1154, 1159, 1181, 1183, 1193, 1206, 1214, 1239, 1241, 1243, 1250, 1256, 1274, 1292, 1305, 1323, 1330, 1331, 1339, 1356, 1360, 1374, 1376, 1389, 1395, 1400, 1407, 1419, 1432, 1458, 1462, 1474, 1477, 1480, 1488, 1495, 1498, 1499, 1508, 1537, 1593, 1716, 2957, 2997, 3033, 3054, 3054, 3056, 3060, 3063, 3066, 3068, 3088, 3096, 3107, 3107, 3120, 3122, 3124, 3127, 3148, 3185, 3544, 3576
Zero-point energy: 237.9 kcal/mol
Entropy at 298.15 K (vibrations below 60 cm^-1 counted as 60): 633.4 J/(mol K)
Rotational constants (GHz): 0.413, 0.138, 0.129

## O=CN(CO)C(=O)c1ccccc1, C9H9NO3

22
C9H9NO3
C 1.9619 -0.1256 -2.4483
H 2.3516 0.1533 -3.4165
C -1.9302 -0.4204 0.8899
O -1.6048 -1.2667 1.9545
H 0.5716 -1.1303 1.0207
C -0.2596 1.3661 0.1740
C 0.5910 0.3668 -0.5291
H -1.5956 -0.8917 -0.0262
H -1.3406 2.7041 2.0074
C 1.8266 -1.6971 -0.6245
N -1.2963 0.8883 0.9960
C -1.8067 1.7179 1.9778
C 0.9540 -0.8501 0.0490
C 1.1082 0.7335 -1.7720
O -0.0643 2.5568 0.0646
H -2.0601 -0.9181 2.7275
H 2.1180 -2.6340 -0.1724
H -3.0040 -0.2446 0.8491
H 0.8377 1.6932 -2.1879
H 2.9942 -2.0067 -2.3970
O -2.6753 1.3466 2.7370
C 2.3224 -1.3412 -1.8737

Harmonic vibrations (cm^-1): 52, 66, 104, 133, 147, 212, 259, 275, 309, 361, 400, 416, 459, 496, 533, 620, 628, 683, 710, 727, 810, 840, 874, 955, 966, 1005, 1012, 1017, 1019, 1049, 1052, 1094, 1108, 1166, 1177, 1205, 1265, 1296, 1330, 1362, 1370, 1418, 1427, 1448, 1484, 1512, 1532, 1630, 1651, 1737, 1757, 3081, 3102, 3175, 3186, 3195, 3201, 3209, 3214, 3802
Zero-point energy: 107.7 kcal/mol
Entropy at 298.15 K (vibrations below 60 cm^-1 counted as 60): 441.1 J/(mol K)
Rotational constants (GHz): 1.678, 0.526, 0.421

## O=CN(Cc1ccccc1Cl)c1ncco1, C11H9ClN2O2

25
C11H9ClN2O2
C 0.8774 0.8621 0.0101
O -1.7996 -0.4442 -1.1453
H -2.3619 -0.1954 2.6140
C -2.4292 -1.5789 -1.6142
H -2.4321 -1.7205 -2.6767
H 4.4052 -0.5584 -0.7942
C -1.6535 0.5699 2.2847
O -1.1527 1.3973 3.0070
H -0.3956 2.2777 0.9966
N -2.5579 -1.5796 0.6210
Cl 1.3122 3.0880 -1.4735
H -3.4334 -3.1871 -0.5269
C 2.5554 -0.8703 0.2544
C -0.4846 1.4431 0.3035
C 1.7727 1.5541 -0.8049
C 3.0346 1.0573 -1.0989
H 2.8539 -1.8191 0.6758
H -0.9356 1.8117 -0.6150
C 1.2951 -0.3571 0.5379
H 0.6257 -0.9129 1.1802
H 3.6941 1.6273 -1.7362
C -1.9322 -0.5357 0.1890
C 3.4254 -0.1647 -0.5665
N -1.3900 0.4940 0.9283
C -2.8934 -2.2587 -0.5501

Harmonic vibrations (cm^-1): 20, 28, 35, 68, 131, 149, 186, 216, 240, 271, 326, 354, 424, 431, 440, 456, 512, 544, 609, 624, 704, 717, 720, 755, 762, 801, 831, 874, 878, 926, 945, 960, 995, 1001, 1040, 1061, 1074, 1090, 1095, 1136, 1155, 1178, 1180, 1221, 1271, 1303, 1307, 1308, 1355, 1394, 1415, 1468, 1478, 1483, 1514, 1582, 1623, 1645, 1650, 1766, 3076, 3083, 3132, 3186, 3196, 3208, 3216, 3279, 3316
Zero-point energy: 116.4 kcal/mol
Entropy at 298.15 K (vibrations below 60 cm^-1 counted as 60): 490.4 J/(mol K)
Rotational constants (GHz): 0.686, 0.329, 0.309

## O=CN(Cc1nnc(/C=N/O)o1)[C@H]1SCSC[C@H]1C(F)(F)F, C10H11F3N4O3S2

33
C10H11F3N4O3S2
C 3.2936 2.7796 -0.5991
C -0.6930 -1.1455 2.0636
O -2.0317 0.5324 -2.6312
C -2.0626 -3.3618 1.1816
H 0.5409 -2.0959 -0.3513
N 3.0379 0.7783 0.7765
O 1.8538 0.8745 -1.0853
C -0.9571 0.0722 -2.3216
H -0.0600 0.1824 -2.9461
F -1.8470 1.3694 2.5275
H 0.2880 -0.7165 1.8711
N 2.9005 3.3651 -1.6638
H -2.8786 -3.0637 1.8371
C -1.7592 -0.5344 1.1473
S -0.4752 -2.9409 1.9000
H -0.9618 -0.9171 3.0923
O 3.5281 4.5905 -1.8021
F -0.4892 1.4618 0.8599
H -2.7437 -0.7746 1.5552
H -2.6520 -0.4158 -0.7758
F -2.6137 1.5829 0.5282
C 2.7510 1.4786 -0.2720
H 4.0166 3.2101 0.0833
C -1.8289 -0.9654 -0.3246
C 1.6012 -0.2784 -0.4203
H 3.1428 4.9383 -2.6102
N 2.2726 -0.3863 0.6750
H -2.0834 -4.4457 1.0864
H 0.9814 -1.5687 -1.9727
N -0.7009 -0.6314 -1.1692
C 0.6141 -1.2278 -1.0036
S -2.3098 -2.7282 -0.4937
C -1.6746 0.9818 1.2575

Harmonic vibrations (cm^-1): 19, 28, 44, 52, 58, 74, 101, 104, 111, 146, 151, 179, 193, 217, 231, 234, 257, 267, 305, 314, 334, 370, 394, 407, 414, 431, 457, 469, 486, 536, 569, 635, 664, 675, 690, 720, 728, 763, 774, 796, 799, 814, 857, 864, 907, 934, 942, 958, 994, 1001, 1011, 1022, 1027, 1068, 1133, 1151, 1164, 1190, 1205, 1220, 1231, 1246, 1264, 1284, 1286, 1303, 1326, 1359, 1370, 1392, 1397, 1411, 1433, 1453, 1453, 1459, 1486, 1514, 1589, 1619, 1689, 1761, 3009, 3056, 3060, 3065, 3081, 3113, 3121, 3130, 3138, 3175, 3832
Zero-point energy: 144.0 kcal/mol
Entropy at 298.15 K (vibrations below 60 cm^-1 counted as 60): 630.5 J/(mol K)
Rotational constants (GHz): 0.383, 0.163, 0.157

## O=CN(Cc1nnc(/C=N\O)o1)[C@H]1SCSC[C@H]1C(F)(F)F, C10H11F3N4O3S2

33
C10H11F3N4O3S2
C 0.8875 2.2859 -1.2115
O -2.9957 -0.1806 -1.4867
N 0.1242 -2.9088 1.7831
O -0.5421 -4.1273 4.0907
H -1.0128 -1.2694 -1.8349
O -1.4917 -1.6988 0.9033
H 2.0546 -0.4393 0.6654
C 2.1311 0.5618 1.0851
F 1.0429 3.4456 -3.2497
C -0.3718 -1.6213 0.1486
H 1.0882 3.2628 -0.7671
N -1.7832 -3.5899 3.9838
C -2.2652 0.6925 -1.0806
H -3.0345 -2.4329 2.9157
N 0.6068 -2.3199 0.6164
H 2.5756 0.4802 2.0760
C 0.2814 2.5793 -2.5738
H 2.8216 2.1532 -2.1298
H 0.0123 -3.8578 3.3283
H 0.6377 -0.7520 -1.4664
C 2.2381 1.5923 -1.4013
C -0.3789 -0.7915 -1.0885
F -0.9369 3.1244 -2.4679
C -2.0369 -2.8406 2.9668
S 0.4964 1.2734 1.3834
C -0.1523 1.6153 -0.2865
H -0.8904 2.3888 -0.0718
S 3.2287 1.5812 0.0994
F 0.1664 1.4841 -3.3336
H 2.1325 0.5785 -1.7828
H -2.6119 1.7087 -0.8524
C -1.1044 -2.5118 1.9117
N -0.9173 0.5340 -0.8724

Harmonic vibrations (cm^-1): 17, 25, 53, 57, 68, 77, 91, 101, 136, 156, 174, 180, 219, 231, 244, 256, 265, 294, 300, 327, 348, 367, 383, 406, 421, 478, 526, 536, 568, 592, 628, 665, 671, 692, 693, 720, 750, 763, 788, 800, 809, 815, 856, 862, 876, 915, 923, 976, 990, 999, 1012, 1024, 1031, 1098, 1118, 1143, 1155, 1182, 1206, 1223, 1237, 1246, 1272, 1286, 1293, 1320, 1327, 1344, 1377, 1378, 1384, 1408, 1440, 1449, 1455, 1459, 1484, 1563, 1584, 1616, 1626, 1761, 3017, 3066, 3069, 3074, 3077, 3086, 3127, 3133, 3161, 3225, 3442
Zero-point energy: 144.5 kcal/mol
Entropy at 298.15 K (vibrations below 60 cm^-1 counted as 60): 619.5 J/(mol K)
Rotational constants (GHz): 0.445, 0.153, 0.127